# Calculated enthalpies of homolysis (gas phase, 298.15 K, ±0.5 kcal/mol)

## C=CCN=CCS(C)(=O)=O

bond: radicals formed | enthalpy of homolysis (kcal/mol)
- C-S: [CH2]C=NCC=C + C[S](=O)=O | 61.4
- C-N: [CH2]C=C + CS(=O)(=O)CC=[N] | 62.5
- C-S: C=CCN=CC[S](=O)=O + [CH3] | 73.5
- C-H: C=C[CH]N=CCS(C)(=O)=O + [H] | 77.2
- C-C: [CH]=C + [CH2]N=CCS(C)(=O)=O | 88.1
- C-H: C=CCN=C[CH]S(C)(=O)=O + [H] | 93.4
- C-C: [CH]=NCC=C + [CH2]S(C)(=O)=O | 93.7
- C-H: C=CCN=[C]CS(C)(=O)=O + [H] | 99.8
- C-H: [CH2]S(=O)(=O)CC=NCC=C + [H] | 104.6
- C-H: C=[C]CN=CCS(C)(=O)=O + [H] | 109.6
- C-H: [CH]=CCN=CCS(C)(=O)=O + [H] | 111.5

## CC(=O)CC=NCC#N

- C-N: CC(=O)CC=[N] + [CH2]C#N | 65.6
- C-C: C[C]=O + [CH2]C=NCC#N | 72.5
- C-H: CC(=O)CC=N[CH]C#N + [H] | 83.3
- C-C: [CH3] + N#CCN=CC[C]=O | 85.7
- C-C: [CH2]C(C)=O + [CH]=NCC#N | 85.8
- C-H: CC(=O)[CH]C=NCC#N + [H] | 86.0
- C-H: [CH2]C(=O)CC=NCC#N + [H] | 96.6
- C-H: CC(=O)C[C]=NCC#N + [H] | 98.3
- C-C: [CH2]N=CCC(C)=O + [C]#N | 105.6

## CC(=O)CC=NCCO

- C-C: C[C]=O + [CH2]C=NCCO | 71.7
- C-C: [CH2]N=CCC(C)=O + [CH2]O | 76.7
- C-N: CC(=O)CC=[N] + [CH2]CO | 77.6
- C-C: [CH2]C(C)=O + [CH]=NCCO | 84.5
- C-C: [CH3] + O=[C]CC=NCCO | 85.1
- C-H: CC(=O)[CH]C=NCCO + [H] | 85.4
- C-H: CC(=O)CC=N[CH]CO + [H] | 86.5
- C-H: CC(=O)CC=NC[CH]O + [H] | 95.1
- C-O: [CH2]CN=CCC(C)=O + [OH] | 96.4
- C-H: [CH2]C(=O)CC=NCCO + [H] | 96.6
- C-H: CC(=O)C[C]=NCCO + [H] | 98.7
- O-H: CC(=O)CC=NCC[O] + [H] | 106.2

## CC(=O)CC=NCCl

- C-C: C[C]=O + [CH2]C=NCCl | 69.3
- C-Cl: [CH2]N=CCC(C)=O + [Cl] | 71.5
- C-N: CC(=O)CC=[N] + [CH2]Cl | 73.1
- C-H: CC(=O)CC=N[CH]Cl + [H] | 85.3
- C-C: [CH3] + O=[C]CC=NCCl | 85.5
- C-H: CC(=O)[CH]C=NCCl + [H] | 85.6
- C-C: [CH2]C(C)=O + [CH]=NCCl | 85.6
- C-H: [CH2]C(=O)CC=NCCl + [H] | 96.6
- C-H: CC(=O)C[C]=NCCl + [H] | 99.0

## CC(=O)CC=NCF

- C-C: C[C]=O + [CH2]C=NCF | 71.7
- C-N: CC(=O)CC=[N] + [CH2]F | 81.0
- C-C: [CH3] + O=[C]CC=NCF | 84.9
- C-H: CC(=O)[CH]C=NCF + [H] | 85.3
- C-H: CC(=O)CC=N[CH]F + [H] | 85.4
- C-C: [CH2]C(C)=O + [CH]=NCF | 86.5
- C-H: [CH2]C(=O)CC=NCF + [H] | 96.4
- C-H: CC(=O)C[C]=NCF + [H] | 99.5
- C-F: [CH2]N=CCC(C)=O + [F] | 104.3

## CC(=O)CC=NCN

- C-N: CC(=O)CC=[N] + [CH2]N | 71.2
- C-C: C[C]=O + [CH2]C=NCN | 72.1
- C-N: [CH2]N=CCC(C)=O + [NH2] | 76.8
- C-H: CC(=O)CC=N[CH]N + [H] | 77.5
- C-C: [CH2]C(C)=O + [CH]=NCN | 83.9
- C-C: [CH3] + NCN=CC[C]=O | 84.9
- C-H: CC(=O)[CH]C=NCN + [H] | 85.1
- C-H: [CH2]C(=O)CC=NCN + [H] | 96.5
- C-H: CC(=O)C[C]=NCN + [H] | 96.7
- N-H: CC(=O)CC=NC[NH] + [H] | 101.5

## CC(=O)CC=NCO

- C-C: C[C]=O + [CH2]C=NCO | 71.9
- C-N: CC(=O)CC=[N] + [CH2]O | 75.0
- C-H: CC(=O)CC=N[CH]O + [H] | 78.0
- C-C: [CH2]C(C)=O + [CH]=NCO | 84.5
- C-O: [CH2]N=CCC(C)=O + [OH] | 84.8
- C-C: [CH3] + O=[C]CC=NCO | 85.2
- C-H: CC(=O)[CH]C=NCO + [H] | 85.2
- C-H: [CH2]C(=O)CC=NCO + [H] | 96.6
- C-H: CC(=O)C[C]=NCO + [H] | 98.2
- O-H: CC(=O)CC=NC[O] + [H] | 104.4

## CC(=O)CC=NC[N+](=O)[O-]

- C-N: [CH2]N=CCC(C)=O + O=[N+][O-] | 47.7
- C-C: C[C]=O + [CH2]C=NC[N+](=O)[O-] | 72.7
- C-N: CC(=O)CC=[N] + [CH2][N+](=O)[O-] | 74.2
- C-C: [CH3] + O=[C]CC=NC[N+](=O)[O-] | 85.9
- C-H: CC(=O)[CH]C=NC[N+](=O)[O-] + [H] | 86.3
- C-C: [CH2]C(C)=O + [CH]=NC[N+](=O)[O-] | 86.4
- C-H: CC(=O)CC=N[CH][N+](=O)[O-] + [H] | 87.0
- C-H: [CH2]C(=O)CC=NC[N+](=O)[O-] + [H] | 96.2
- C-H: CC(=O)C[C]=NC[N+](=O)[O-] + [H] | 99.0